Conformers, computed (isolated molecules, atoms numbered as in the SMILES, hydrogens last, ±0.4 kJ/mol)

C=C[C@@](CS)(NC(C)=O)O[C@H]1CCC[C@](Cl)([N+](=O)[O-])C1:

conformer: shape | ΔE (kJ/mol)
1: C1-C2-C3-C4 85°; C2-C3-C4-S5 173°; C3-C4-S5-H26 -93°; C2-C3-N6-C7 -65°; C3-N6-C7-C8 -173°; O10 on C11 equatorial; Cl16 on C15 equatorial; N17 on C15 axial | 0.00
2: C1-C2-C3-C4 20°; C2-C3-C4-S5 70°; C3-C4-S5-H26 -65°; C2-C3-N6-C7 -174°; C3-N6-C7-C8 174°; O10 on C11 equatorial; Cl16 on C15 equatorial; N17 on C15 axial | 2.33
3: C1-C2-C3-C4 -2°; C2-C3-C4-S5 70°; C3-C4-S5-H26 94°; C2-C3-N6-C7 -161°; C3-N6-C7-C8 178°; O10 on C11 equatorial; Cl16 on C15 equatorial; N17 on C15 axial | 5.47
4: C1-C2-C3-C4 165°; C2-C3-C4-S5 176°; C3-C4-S5-H26 -93°; C2-C3-N6-C7 -62°; C3-N6-C7-C8 -175°; O10 on C11 equatorial; Cl16 on C15 equatorial; N17 on C15 axial | 8.22
5: C1-C2-C3-C4 17°; C2-C3-C4-S5 72°; C3-C4-S5-H26 -65°; C2-C3-N6-C7 -173°; C3-N6-C7-C8 178°; O10 on C11 equatorial; Cl16 on C15 equatorial; N17 on C15 axial | 11.77

CO[C@@H]([C@@H](N)Nc1ccc(CCO)cn1)[C@]12CCC[C@@H]1CCC2:

1: C1-O2-C3-C4 77°; O2-C3-C4-N5 -106°; C3-C4-N5-H29 70°; C3-C4-N6-C7 153°; C4-N6-C7-C8 -164° | 0.00
2: C1-O2-C3-C4 93°; O2-C3-C4-N5 -68°; C3-C4-N5-H29 -176°; C3-C4-N6-C7 172°; C4-N6-C7-C8 168° | 9.35
3: C1-O2-C3-C4 103°; O2-C3-C4-N5 -59°; C3-C4-N5-H29 -174°; C3-C4-N6-C7 173°; C4-N6-C7-C8 -28° | 12.21
4: C1-O2-C3-C4 159°; O2-C3-C4-N5 -74°; C3-C4-N5-H29 -62°; C3-C4-N6-C7 166°; C4-N6-C7-C8 172° | 22.74
5: C1-O2-C3-C4 84°; O2-C3-C4-N5 81°; C3-C4-N5-H29 -172°; C3-C4-N6-C7 157°; C4-N6-C7-C8 -168° | 23.07

CP(C)C1([C@@H](CN)CO)CCC1:

1: C1-P2-C4-C5 -88°; P2-C4-C5-C6 -60°; C4-C5-C6-N7 -167°; C5-C6-N7-H22 -171°; C4-C5-C8-O9 161°; hydrogen bond O9-H···N7 1.98 Å | 0.00
2: C1-P2-C4-C5 -170°; P2-C4-C5-C6 -68°; C4-C5-C6-N7 -172°; C5-C6-N7-H22 51°; C4-C5-C8-O9 -86° | 6.38
3: C1-P2-C4-C5 78°; P2-C4-C5-C6 -72°; C4-C5-C6-N7 -146°; C5-C6-N7-H22 -59°; C4-C5-C8-O9 168°; hydrogen bond N7-H···O9 2.24 Å | 9.36
4: C1-P2-C4-C5 94°; P2-C4-C5-C6 177°; C4-C5-C6-N7 78°; C5-C6-N7-H22 -85°; C4-C5-C8-O9 -61°; hydrogen bond O9-H···N7 1.99 Å | 10.00
5: C1-P2-C4-C5 -72°; P2-C4-C5-C6 -173°; C4-C5-C6-N7 -146°; C5-C6-N7-H22 -54°; C4-C5-C8-O9 81° | 11.16

CC(C)[C@@H]1CC[C@@H]1C1CC1:

1: C1-C2-C4-C5 178°; C6-C7-C8-C9 159° | 0.00
2: C1-C2-C4-C5 -62°; C6-C7-C8-C9 88° | 5.38
3: C1-C2-C4-C5 -65°; C6-C7-C8-C9 -34° | 8.41
4: C1-C2-C4-C5 41°; C6-C7-C8-C9 93° | 10.35
5: C1-C2-C4-C5 52°; C6-C7-C8-C9 91° | 11.87

CC(C)[C@@H]1CC[C@H]1C1CC1:

1: C1-C2-C4-C5 174°; C6-C7-C8-C9 -152° | 0.00
2: C1-C2-C4-C5 -67°; C6-C7-C8-C9 -163° | 4.74
3: C1-C2-C4-C5 60°; C6-C7-C8-C9 -84° | 5.38
4: C1-C2-C4-C5 170°; C6-C7-C8-C9 134° | 5.50
5: C1-C2-C4-C5 57°; C6-C7-C8-C9 -35° | 7.43

CNc1nsnc1[C@@H](O)c1oc(S)cc1CO:

1: C1-N2-C3-N4 -15°; N6-C7-C8-O9 137°; C7-C8-O9-H23 175°; C7-C8-C10-O11 -179°; O11-C12-S13-H24 80°; hydrogen bond N2-H···O9 2.16 Å | 0.00
2: C1-N2-C3-N4 11°; N6-C7-C8-O9 -134°; C7-C8-O9-H23 77°; C7-C8-C10-O11 116°; O11-C12-S13-H24 -79°; hydrogen bond N2-H···O9 2.15 Å; hydrogen bond O9-H···O17 1.89 Å | 0.12
3: C1-N2-C3-N4 -10°; N6-C7-C8-O9 106°; C7-C8-O9-H23 -59°; C7-C8-C10-O11 66°; O11-C12-S13-H24 -73°; hydrogen bond N2-H···O17 2.03 Å; hydrogen bond O17-H···O9 1.93 Å | 2.25
4: C1-N2-C3-N4 -10°; N6-C7-C8-O9 -7°; C7-C8-O9-H23 -1°; C7-C8-C10-O11 88°; O11-C12-S13-H24 -85°; hydrogen bond O9-H···N6 2.03 Å; hydrogen bond O17-H···O9 2.09 Å | 2.34
5: C1-N2-C3-N4 -10°; N6-C7-C8-O9 -6°; C7-C8-O9-H23 -19°; C7-C8-C10-O11 84°; O11-C12-S13-H24 -86°; hydrogen bond O9-H···N6 2.11 Å | 8.58